Relaxed molecules: calculated positions (Å); atoms in the order of the SMILES, hydrogens last

22
C7H11NO3
C 1.950 -0.323 1.629
C 2.748 -0.630 0.606
O 2.403 -0.944 -0.670
C 1.000 -0.933 -1.004
N 0.789 -1.692 -2.193
C 0.606 0.493 -1.267
C -0.424 1.182 -0.771
C -1.418 0.660 0.190
O -1.383 -0.402 0.769
O -2.408 1.550 0.355
C -3.429 1.137 1.269
H 0.874 -0.280 1.563
H 2.413 -0.119 2.581
H 3.823 -0.666 0.716
H 0.431 -1.374 -0.192
H 1.362 -1.336 -2.947
H 1.039 -2.659 -2.040
H 1.260 0.997 -1.971
H -0.587 2.201 -1.090
H -4.159 1.938 1.271
H -3.011 0.995 2.262
H -3.879 0.205 0.936

Bonds of each atom but hydrogen, with their lengths:
C1: C2 1.333, H12 1.079, H13 1.078
C2: C1 1.333, O3 1.359, H14 1.081
O3: C2 1.359, C4 1.442
C4: O3 1.442, N5 1.426, C6 1.503, H15 1.085
N5: C4 1.426, H16 1.012, H17 1.010
C6: C4 1.503, C7 1.335, H18 1.085
C7: C6 1.335, C8 1.478, H19 1.080
C8: C7 1.478, O9 1.210, O10 1.341
O9: C8 1.210
O10: C8 1.341, C11 1.431
C11: O10 1.431, H20 1.084, H21 1.087, H22 1.087

Double bonds: C1=C2, C6=C7, C8=O9

SMILES: C=CO[C@H](N)/C=C\C(=O)OC

21
C8H10O3
C 1.617 -2.024 2.455
C 0.566 -1.653 1.455
O -0.486 -2.218 1.301
O 0.949 -0.581 0.730
C 0.019 -0.133 -0.270
C -1.087 0.696 0.357
C -1.907 1.370 -0.701
C -1.458 1.609 -1.941
C -0.087 1.255 -2.349
O 0.315 1.442 -3.480
C 0.811 0.682 -1.270
H 2.558 -2.222 1.945
H 1.781 -1.192 3.137
H 1.297 -2.901 3.006
H -0.417 -1.010 -0.750
H -1.720 0.063 0.977
H -0.638 1.449 1.012
H -2.913 1.669 -0.435
H -2.076 2.082 -2.692
H 1.594 0.095 -1.740
H 1.282 1.522 -0.750

Bonds of each atom but hydrogen, with their lengths:
C1: C2 1.497, H12 1.088, H13 1.088, H14 1.084
C2: C1 1.497, O3 1.204, O4 1.350
O3: C2 1.204
O4: C2 1.350, C5 1.437
C5: O4 1.437, C6 1.518, C11 1.514, H15 1.091
C6: C5 1.518, C7 1.499, H16 1.089, H17 1.094
C7: C6 1.499, C8 1.340, H18 1.083
C8: C7 1.340, C9 1.474, H19 1.082
C9: C8 1.474, O10 1.215, C11 1.516
O10: C9 1.215
C11: C5 1.514, C9 1.516, H20 1.086, H21 1.094

Double bonds: C2=O3, C7=C8, C9=O10

SMILES: CC(=O)O[C@H]1CC=CC(=O)C1

24
C7H13O3P
C 0.337 4.291 0.837
C 0.271 3.255 0.225
C 0.186 1.982 -0.489
C 0.051 0.793 0.477
C 1.263 0.667 1.397
P -0.148 -0.720 -0.471
O 0.936 -1.020 -1.409
O -1.580 -0.502 -1.103
C -2.067 -1.482 -2.028
O -0.414 -1.877 0.586
C 0.596 -2.852 0.868
H 0.395 5.210 1.363
H -0.668 2.010 -1.167
H 1.079 1.845 -1.101
H -0.856 0.918 1.072
H 1.410 1.598 1.940
H 1.126 -0.133 2.123
H 2.163 0.460 0.818
H -2.305 -2.403 -1.499
H -1.323 -1.676 -2.797
H -2.966 -1.070 -2.472
H 0.097 -3.809 0.981
H 1.098 -2.591 1.797
H 1.316 -2.898 0.055

Bonds of each atom but hydrogen, with their lengths:
C1: C2 1.205, H12 1.060
C2: C1 1.205, C3 1.462
C3: C2 1.462, C4 1.538, H13 1.091, H14 1.091
C4: C3 1.538, C5 1.527, P6 1.797, H15 1.092
C5: C4 1.527, H16 1.088, H17 1.089, H18 1.090
P6: C4 1.797, O7 1.465, O8 1.580, O10 1.590
O7: P6 1.465
O8: P6 1.580, C9 1.433
C9: O8 1.433, H19 1.088, H20 1.087, H21 1.084
O10: P6 1.590, C11 1.432
C11: O10 1.432, H22 1.085, H23 1.088, H24 1.087

Double bond: P6=O7
Triple bond: C1#C2

SMILES: C#CC[C@H](C)P(=O)(OC)OC